**Acidities (calculated, gas phase, 298.15 K, machine-learned potential, ±2 kJ/mol)**

COC(CB(O)O)=NCN

ion formed: atom, deprotonation enthalpy (kJ/mol)
COC(CB([O-])O)=NCN: O, 1462.2

COC(CB(O)O)=NCc1cccs1

COC(CB([O-])O)=NCc1cccs1: O, 1454.8